Computed vibrations of CS(=O)(=O)[C@]12CCCCC[C@@H]1CC[C@H]2/C(F)=C\c1nc[nH]n1, C15H22FN3O2S (isolated molecules, harmonic):

Frequencies (harmonic, cm-1): 24, 41, 54, 78, 108, 113, 137, 150, 164, 167, 178, 204, 230, 244, 250, 260, 283, 290, 336, 352, 370, 379, 392, 394, 416, 437, 487, 501, 538, 556, 575, 578, 610, 670, 677, 722, 757, 765, 789, 798, 805, 824, 852, 871, 871, 881, 900, 916, 950, 965, 974, 987, 989, 995, 1007, 1021, 1042, 1056, 1067, 1099, 1100, 1108, 1122, 1147, 1158, 1169, 1178, 1198, 1200, 1236, 1249, 1257, 1274, 1290, 1297, 1300, 1319, 1321, 1337, 1347, 1351, 1356, 1362, 1367, 1376, 1381, 1389, 1394, 1399, 1405, 1416, 1465, 1475, 1486, 1489, 1490, 1491, 1495, 1499, 1502, 1510, 1515, 1541, 1742, 3014, 3025, 3030, 3032, 3038, 3045, 3052, 3061, 3065, 3072, 3078, 3083, 3090, 3102, 3108, 3130, 3139, 3158, 3171, 3203, 3269, 3677
Zero-point energy: 970.7 kJ/mol
Entropy at 298.15 K (vibrations below 60 cm^-1 counted as 60): 601.6 J/(mol K)
Rotational constants (GHz): 0.456, 0.194, 0.179